Conformers (computed, isolated molecules, atoms numbered as in the SMILES, hydrogens last, ±0.004 eV)

C[C@H](COc1ncccc1B(O)O)N1CCc2c1ccnc2S

conformer,shape,ΔE (eV)
1,C1-C2-C3-O4 173°; C2-C3-O4-C5 98°; C3-O4-C5-N6 25°; C9-C10-B11-O12 -3°; C10-B11-O12-H33 179°,0.000
2,C1-C2-C3-O4 58°; C2-C3-O4-C5 81°; C3-O4-C5-N6 -1°; C9-C10-B11-O12 0°; C10-B11-O12-H33 180°,0.112
3,C1-C2-C3-O4 56°; C2-C3-O4-C5 80°; C3-O4-C5-N6 1°; C9-C10-B11-O12 1°; C10-B11-O12-H33 1°,0.188
4,C1-C2-C3-O4 -173°; C2-C3-O4-C5 -173°; C3-O4-C5-N6 4°; C9-C10-B11-O12 -147°; C10-B11-O12-H33 -2°,0.198
5,C1-C2-C3-O4 -63°; C2-C3-O4-C5 -96°; C3-O4-C5-N6 -14°; C9-C10-B11-O12 158°; C10-B11-O12-H33 -179°,0.304

CC(C)(C#N)CCc1ccccc1

conformer,shape,ΔE (eV)
1,C1-C2-C6-C7 179°; C2-C6-C7-C8 -175°; C6-C7-C8-C9 87°,0.000
2,C1-C2-C6-C7 161°; C2-C6-C7-C8 64°; C6-C7-C8-C9 -111°,0.024
3,C1-C2-C6-C7 -62°; C2-C6-C7-C8 180°; C6-C7-C8-C9 90°,0.056

C[S@](=O)C[C@](O)(C#N)Cc1ccccc1

conformer,shape,ΔE (eV)
1,C1-S2-C4-C5 88°; S2-C4-C5-O6 58°; C4-C5-O6-H21 -54°; C4-C5-C9-C10 58°; C5-C9-C10-C11 -96°; hydrogen bond O6-H···O3 1.82 Å,0.000
2,C1-S2-C4-C5 163°; S2-C4-C5-O6 -66°; C4-C5-O6-H21 44°; C4-C5-C9-C10 55°; C5-C9-C10-C11 -101°; hydrogen bond O6-H···O3 1.85 Å,0.033
3,C1-S2-C4-C5 89°; S2-C4-C5-O6 57°; C4-C5-O6-H21 -54°; C4-C5-C9-C10 178°; C5-C9-C10-C11 -98°; hydrogen bond O6-H···O3 1.81 Å,0.060
4,C1-S2-C4-C5 168°; S2-C4-C5-O6 -48°; C4-C5-O6-H21 15°; C4-C5-C9-C10 -54°; C5-C9-C10-C11 107°; hydrogen bond O6-H···O3 1.80 Å,0.120

Cc1ccc(CN(C)[N+](=O)[O-])cc1

conformer,shape,ΔE (eV)
1,C4-C5-C6-N7 92°; C5-C6-N7-C8 -63°; C6-N7-N9-O10 26°,0.000
2,C4-C5-C6-N7 -119°; C5-C6-N7-C8 64°; C6-N7-N9-O10 24°,0.034
3,C4-C5-C6-N7 125°; C5-C6-N7-C8 -64°; C6-N7-N9-O10 159°,0.035
4,C4-C5-C6-N7 59°; C5-C6-N7-C8 -130°; C6-N7-N9-O10 165°,0.094

COC[C@H](CN)C[C@H]1CO1

conformer,shape,ΔE (eV)
1,C1-O2-C3-C4 -178°; O2-C3-C4-C5 -175°; C3-C4-C5-N6 -68°; C4-C5-N6-H19 -82°; C3-C4-C7-C8 179°,0.000
2,C1-O2-C3-C4 -175°; O2-C3-C4-C5 72°; C3-C4-C5-N6 65°; C4-C5-N6-H19 -170°; C3-C4-C7-C8 -53°,0.048
3,C1-O2-C3-C4 180°; O2-C3-C4-C5 -176°; C3-C4-C5-N6 -71°; C4-C5-N6-H19 53°; C3-C4-C7-C8 180°,0.054
4,C1-O2-C3-C4 180°; O2-C3-C4-C5 -172°; C3-C4-C5-N6 64°; C4-C5-N6-H19 70°; C3-C4-C7-C8 -169°,0.069
5,C1-O2-C3-C4 180°; O2-C3-C4-C5 67°; C3-C4-C5-N6 173°; C4-C5-N6-H19 173°; C3-C4-C7-C8 -56°,0.070

N#C[C@H]1N[C@H]1CCO

conformer,shape,ΔE (eV)
1,N4-C5-C6-C7 161°; C5-C6-C7-O8 -57°; C6-C7-O8-H16 -59°,0.000
2,N4-C5-C6-C7 -77°; C5-C6-C7-O8 -61°; C6-C7-O8-H16 180°,0.007
3,N4-C5-C6-C7 153°; C5-C6-C7-O8 60°; C6-C7-O8-H16 -179°,0.011
4,N4-C5-C6-C7 -70°; C5-C6-C7-O8 68°; C6-C7-O8-H16 -176°,0.028
5,N4-C5-C6-C7 157°; C5-C6-C7-O8 61°; C6-C7-O8-H16 73°,0.040